**Heats of reaction (computed, gas phase, 298.15 K, ±0.016 to 0.03 eV)**

| reaction | type | heat of reaction (eV) | Gibbs energy of reaction (eV) |
| --- | --- | --- | --- |
| CC(O)CCc1ccccc1 + methane (C) → CCC(C)O + toluene (Cc1ccccc1) | exchange of groups with methane | 0.155 | 0.024 |
| CC(O)CCc1ccccc1 → CC=CCc1ccccc1 + water (O) | loss of water | 0.474 | -0.032 |
| CC(O)CCc1ccccc1 → C=CCCc1ccccc1 + water (O) | loss of water | 0.568 | 0.059 |
| CC(O)CCc1ccccc1 → CC(=O)CCc1ccccc1 + hydrogen ([H][H]) | loss of hydrogen from the alcohol | 0.595 | 0.208 |
| CC(O)CN + chlorine (ClCl) → CC(O)C(N)Cl + hydrogen chloride (Cl) | chlorination of a saturated carbon | -1.532 | -1.503 |
| CC(O)CN + chlorine (ClCl) → CC(O)(Cl)CN + hydrogen chloride (Cl) | chlorination of a saturated carbon | -1.621 | -1.576 |
| CC(O)CN → C=CCN + water (O) | loss of water | 0.660 | 0.169 |
| CC(O)CN + methane (C) → ethylamine (CCN) + ethanol (CCO) | exchange of groups with methane | 0.409 | 0.299 |
| CC(O)Cc1ccccc1 + chlorine (ClCl) → CC(O)(Cl)Cc1ccccc1 + hydrogen chloride (Cl) | chlorination of a saturated carbon | -1.529 | -1.474 |
| CC(O)Cc1ccccc1 + methane (C) → ethane (CC) + (2-hydroxyethyl)benzene (OCCc1ccccc1) | exchange of groups with methane | 0.312 | 0.269 |
| CC(O)Cc1ccccc1 → allylbenzene (C=CCc1ccccc1) + water (O) | loss of water | 0.607 | 0.117 |
| CC(O)Cc1ccccc1 + nitric acid (O[N+](=O)[O-]) → CC(O)Cc1ccc([N+](=O)[O-])cc1 + water (O) | nitration of the aromatic ring with nitric acid | -1.321 | -1.265 |
| CC(O)Cl + methane (C) → ethane (CC) + OCCl | exchange of groups with methane | 0.356 | 0.314 |
| CC(O)Cl + chlorine (ClCl) → OC(Cl)CCl + hydrogen chloride (Cl) | chlorination of a saturated carbon | -1.143 | -1.114 |
| CC(O)Cl → acetyl chloride (CC(=O)Cl) + hydrogen ([H][H]) | loss of hydrogen from the alcohol | 0.476 | 0.084 |
| CC(O)Cl → vinyl chloride (C=CCl) + water (O) | loss of water | 0.705 | 0.225 |
| CC(O)F + chlorine (ClCl) → OC(F)CCl + hydrogen chloride (Cl) | chlorination of a saturated carbon | -1.138 | -1.110 |
| CC(O)F + chlorine (ClCl) → CC(O)(F)Cl + hydrogen chloride (Cl) | chlorination of a saturated carbon | -1.419 | -1.387 |
| CC(O)F + methane (C) → ethane (CC) + OCF | exchange of groups with methane | 0.405 | 0.367 |
| CC(O)F → CC(=O)F + hydrogen ([H][H]) | loss of hydrogen from the alcohol | 0.349 | -0.041 |
| CC(O)N(C)C + chlorine (ClCl) → CN(C)C(O)CCl + hydrogen chloride (Cl) | chlorination of a saturated carbon | -1.210 | -1.206 |
| CC(O)N(C)C → CC(=O)N(C)C + hydrogen ([H][H]) | loss of hydrogen from the alcohol | 0.044 | -0.396 |
| CC(O)N(C)C + chlorine (ClCl) → CN(C)C(C)(O)Cl + hydrogen chloride (Cl) | chlorination of a saturated carbon | -1.546 | -1.545 |
| CC(O)N(C)C + methane (C) → ethane (CC) + CN(C)CO | exchange of groups with methane | 0.277 | 0.222 |